**Calculated bond lengths and angles (gas phase, atoms numbered as in the SMILES, hydrogens last)**

C=C[C@@H]1C[C@@H](C(C)(C)C)CCC1=O:

bond	length (Å)
C1=C2	1.332
C2-C3	1.509
C3-C4	1.537
C4-C5	1.530
C5-C6	1.549
C6-C7	1.529
C6-C8	1.531
C6-C9	1.531
C5-C10	1.530
C10-C11	1.531
C11-C12	1.509
C12=O13	1.212
C12-C3	1.517
C1-H14	1.083
C1-H15	1.080
C2-H16	1.086
C3-H17	1.093
C4-H18	1.093
C4-H19	1.090
C5-H20	1.098
C7-H21	1.090
C7-H22	1.091
C7-H23	1.090
C8-H24	1.091
C8-H25	1.089
C8-H26	1.092
C9-H27	1.089
C9-H28	1.092
C9-H29	1.091
C10-H30	1.093
C10-H31	1.089
C11-H32	1.088
C11-H33	1.093

angle	value (degrees)
C1-C2-C3	126.1
C2-C3-C4	111.1
C2-C3-C12	111.5
C4-C3-C12	110.4
C3-C4-C5	112.5
C4-C5-C6	113.6
C4-C5-C10	107.9
C6-C5-C10	114.1
C5-C6-C7	112.3
C5-C6-C8	109.6
C5-C6-C9	109.7
C7-C6-C8	108.9
C7-C6-C9	108.8
C8-C6-C9	107.4

C[C@@H](C[Si](C)(C)C)[C@H](Sc1cnns1)C(=O)Oc1nnon1:

bond	length (Å)
C1-C2	1.529
C2-C3	1.532
C3-Si4	1.892
Si4-C5	1.870
Si4-C6	1.868
Si4-C7	1.873
C2-C8	1.532
C8-S9	1.831
S9-C10	1.749
C10:C11	1.375
C11:N12	1.359
N12:N13	1.292
N13:S14	1.676
C8-C15	1.503
C15=O16	1.191
C15-O17	1.391
O17-C18	1.343
C18:N19	1.372
N19:N20	1.254
N20:O21	1.397
O21:N22	1.352
S14:C10	1.700
N22:C18	1.295
C1-H23	1.090
C1-H24	1.091
C1-H25	1.089
C2-H26	1.093
C3-H27	1.095
C3-H28	1.096
C5-H29	1.090
C5-H30	1.091
C5-H31	1.091
C6-H32	1.091
C6-H33	1.091
C6-H34	1.091
C7-H35	1.092
C7-H36	1.092
C7-H37	1.091
C8-H38	1.090
C11-H39	1.078

angle	value (degrees)
C1-C2-C3	112.3
C1-C2-C8	108.9
C3-C2-C8	112.1
C2-C3-Si4	122.2
C3-Si4-C5	111.3
C3-Si4-C6	105.3
C3-Si4-C7	113.1
C5-Si4-C6	108.8
C5-Si4-C7	109.2
C6-Si4-C7	108.9
C2-C8-S9	116.6
C2-C8-C15	113.3
S9-C8-C15	108.1
C8-S9-C10	103.7

CO/C(CC=O)=N/CCCl:

bond	length (Å)
C1-O2	1.427
O2-C3	1.347
C3-C4	1.503
C4-C5	1.509
C5=O6	1.205
C3=N7	1.264
N7-C8	1.444
C8-C9	1.513
C9-Cl10	1.791
C1-H11	1.084
C1-H12	1.088
C1-H13	1.087
C4-H14	1.092
C4-H15	1.090
C5-H16	1.104
C8-H17	1.092
C8-H18	1.093
C9-H19	1.086
C9-H20	1.085

angle	value (degrees)
C1-O2-C3	115.4
O2-C3-C4	109.9
O2-C3-N7	120.9
C4-C3-N7	129.2
C3-C4-C5	113.6
C4-C5-O6	124.7
C3-N7-C8	119.8
N7-C8-C9	110.5
C8-C9-Cl10	111.0

CO/C(CC=O)=N\CCCl:

bond	length (Å)
C1-O2	1.429
O2-C3	1.354
C3-C4	1.505
C4-C5	1.513
C5=O6	1.205
C3=N7	1.267
N7-C8	1.455
C8-C9	1.513
C9-Cl10	1.784
C1-H11	1.089
C1-H12	1.087
C1-H13	1.084
C4-H14	1.086
C4-H15	1.088
C5-H16	1.103
C8-H17	1.092
C8-H18	1.092
C9-H19	1.085
C9-H20	1.085

angle	value (degrees)
C1-O2-C3	119.7
O2-C3-C4	119.3
O2-C3-N7	120.9
C4-C3-N7	119.7
C3-C4-C5	109.6
C4-C5-O6	124.0
C3-N7-C8	117.3
N7-C8-C9	107.6
C8-C9-Cl10	110.3